Deprotonation enthalpies (calculated, isolated molecules, 298.15 K, ±2 kJ/mol)

Nc1cccc(OCF)c1:

{"ion_formed": "[NH-]c1cccc(OCF)c1", "atom": "N", "deprotonation_enthalpy_kj_per_mol": 1517.8}

Nc1cccc(OCO)c1:

{"ion_formed": "[NH-]c1cccc(OCO)c1", "atom": "N", "deprotonation_enthalpy_kj_per_mol": 1514.6}

Nc1cccc(OCS)c1:

{"ion_formed": "Nc1cccc(OC[S-])c1", "atom": "S", "deprotonation_enthalpy_kj_per_mol": 1433.0}
{"ion_formed": "[NH-]c1cccc(OCS)c1", "atom": "N", "deprotonation_enthalpy_kj_per_mol": 1512.3}

Nc1cccc(OC[N+](=O)[O-])c1:

{"ion_formed": "Nc1cccc(O[CH-][N+](=O)[O-])c1", "atom": "C", "deprotonation_enthalpy_kj_per_mol": 1465.6}
{"ion_formed": "[NH-]c1cccc(OC[N+](=O)[O-])c1", "atom": "N", "deprotonation_enthalpy_kj_per_mol": 1500.4}

Nc1cccc(OCc2ccccc2)c1:

{"ion_formed": "[NH-]c1cccc(OCc2ccccc2)c1", "atom": "N", "deprotonation_enthalpy_kj_per_mol": 1526.9}

O=C(O)COc1cccc(-c2ccccc2)c1:

{"ion_formed": "O=C([O-])COc1cccc(-c2ccccc2)c1", "atom": "O", "deprotonation_enthalpy_kj_per_mol": 1394.3}
{"ion_formed": "O=C(O)[CH-]Oc1cccc(-c2ccccc2)c1", "atom": "C", "deprotonation_enthalpy_kj_per_mol": 1494.6}